Conformers, computed (gas phase, atoms numbered as in the SMILES, hydrogens last, ±0.4 kJ/mol)

N[C@@H]1CC[C@@]2(Sc3cnon3)[C@H]1CC[C@@H](Br)N2CCl

conformer	shape	energy above the lowest (kJ/mol)
1	H20-N1-C2-C3 -62°; C4-C5-S6-C7 -68°; C5-S6-C7-C8 -145°; C15-N17-C18-Cl19 -69°	0.00
2	H20-N1-C2-C3 -63°; C4-C5-S6-C7 -42°; C5-S6-C7-C8 -127°; C15-N17-C18-Cl19 -56°; C4 on C5 equatorial; S6 on C5 axial; C2 on C12 equatorial; Br16 on C15 equatorial; C18 on N17 equatorial	7.64
3	H20-N1-C2-C3 -177°; C4-C5-S6-C7 -80°; C5-S6-C7-C8 -97°; C15-N17-C18-Cl19 82°	8.31
4	H20-N1-C2-C3 -177°; C4-C5-S6-C7 22°; C5-S6-C7-C8 107°; C15-N17-C18-Cl19 87°	11.13
5	H20-N1-C2-C3 -67°; C4-C5-S6-C7 -73°; C5-S6-C7-C8 -169°; C15-N17-C18-Cl19 75°; C4 on C5 equatorial; S6 on C5 axial; C2 on C12 equatorial; Br16 on C15 equatorial; C18 on N17 axial	12.92

NCOC(=O)/C=C/Cl

conformer	shape	energy above the lowest (kJ/mol)
1	H9-N1-C2-O3 -61°; N1-C2-O3-C4 180°; C2-O3-C4-O5 0°; O3-C4-C6-C7 -180°	0.00
2	H9-N1-C2-O3 62°; N1-C2-O3-C4 -180°; C2-O3-C4-O5 0°; O3-C4-C6-C7 0°	2.03
3	H9-N1-C2-O3 -136°; N1-C2-O3-C4 -71°; C2-O3-C4-O5 -3°; O3-C4-C6-C7 -5°	7.35
4	H9-N1-C2-O3 116°; N1-C2-O3-C4 -178°; C2-O3-C4-O5 0°; O3-C4-C6-C7 -180°	13.95

NCOC(=O)/C=C\Cl

conformer	shape	energy above the lowest (kJ/mol)
1	H9-N1-C2-O3 61°; N1-C2-O3-C4 179°; C2-O3-C4-O5 0°; O3-C4-C6-C7 -179°	0.00
2	H9-N1-C2-O3 61°; N1-C2-O3-C4 -179°; C2-O3-C4-O5 0°; O3-C4-C6-C7 0°	1.75
3	H9-N1-C2-O3 137°; N1-C2-O3-C4 70°; C2-O3-C4-O5 1°; O3-C4-C6-C7 -2°	8.49
4	H9-N1-C2-O3 -115°; N1-C2-O3-C4 -179°; C2-O3-C4-O5 0°; O3-C4-C6-C7 180°	13.80
5	H9-N1-C2-O3 117°; N1-C2-O3-C4 180°; C2-O3-C4-O5 0°; O3-C4-C6-C7 1°	17.00

C(#C[C@@H]1C[C@@H]2NCC[C@H]2CN1)c1cccnc1

conformer	shape	energy above the lowest (kJ/mol)
1	C2 on C3 equatorial; N6 on C5 equatorial; C8 on C9 equatorial	0.00
2	differs in other angles	20.54
3	differs in other angles	20.60
4	differs in other angles	28.35

CCn1cc(C)c(OC)c1

conformer	shape	energy above the lowest (kJ/mol)
1	C1-C2-N3-C4 92°; C5-C7-O8-C9 -180°	0.00
2	C1-C2-N3-C4 88°; C5-C7-O8-C9 77°	8.78
3	C1-C2-N3-C4 -93°; C5-C7-O8-C9 77°	8.96

O=Cc1cccnc1/N=C/c1ccccc1

conformer	shape	energy above the lowest (kJ/mol)
1	O1-C2-C3-C4 3°; N7-C8-N9-C10 -27°; N9-C10-C11-C12 178°	0.00
2	O1-C2-C3-C4 -164°; N7-C8-N9-C10 43°; N9-C10-C11-C12 173°	16.69